Isomers (computed, gas phase, 298.15 K)

**C5H9F2N (±0.8 kJ/mol)**

| isomer | enthalpy above the lowest of these (kJ/mol) |
| --- | --- |
| CN(C)/C=C/C(F)F | 0.0 |
| CN(C)/C=C\C(F)F | 21.3 |

**C14H25NS (±1.1 kJ/mol)**

| isomer | enthalpy above the lowest of these (kJ/mol) |
| --- | --- |
| C1CCN[C@]23CCSC[C@H]2CCC[C@H]3CC1 | 0.0 |
| C1CCN[C@]23CCSC[C@@H]2CCC[C@@H]3CC1 | 8.1 |
| C1CCN[C@]23CCSC[C@H]2CCC[C@@H]3CC1 | 29.3 |
| C1CCN[C@]23CCSC[C@@H]2CCC[C@H]3CC1 | 36.2 |

**C9H13PS (±0.9 kJ/mol)**

| isomer | enthalpy above the lowest of these (kJ/mol) |
| --- | --- |
| CP(C)/C=C/Cc1cccs1 | 0.0 |
| CP(C)/C=C\Cc1cccs1 | 2.7 |

**C4H6N2O2 (±1.5 kJ/mol)**

| isomer | enthalpy above the lowest of these (kJ/mol) |
| --- | --- |
| CC(=O)/N=C/C(N)=O | 0.0 |
| N#CCC(=O)NCO | 6.5 |
| C=NC(=O)CC(N)=O | 16.8 |
| N#CCC(=O)OCN | 23.6 |
| N#CCNC(=O)CO | 36.5 |
| N#CCOC(=O)CN | 54.4 |
| N#CCCC(=O)NO | 150.7 |
| [N-]=[N+]=CC(=O)CCO | 172.9 |
| COCC(=O)C=[N+]=[N-] | 231.8 |
| N#CCCC[N+](=O)[O-] | 289.0 |
| C[C@H](C#N)C[N+](=O)[O-] | 292.3 |
| C#CCCN[N+](=O)[O-] | 487.8 |

**C5H7FN2O (±1.7 kJ/mol)**

| isomer | enthalpy above the lowest of these (kJ/mol) |
| --- | --- |
| CN(CF)C(=O)CC#N | 0.0 |
| CN(CC#N)C(=O)CF | 35.6 |
| N#CN1CCO[C@H](F)C1 | 77.3 |
| CCOc1cc(F)n[nH]1 | 83.0 |
| CCCc1nc(F)no1 | 87.7 |
| CC#CNC(=O)NCF | 88.4 |
| COCc1cc(F)n[nH]1 | 102.9 |
| CC(=O)N/N=C/C=C\F | 104.0 |
| N#C[C@](N)(F)C[C@@H]1CO1 | 120.0 |
| N#C[C@](N)(CF)[C@H]1CO1 | 151.0 |
| N#CC[C@H](CCF)N=O | 234.6 |
| C=C[C@H]1[C@@H](F)N1/C=N\O | 319.5 |

**C6H8F2O3 (±0.9 kJ/mol)**

| isomer | enthalpy above the lowest of these (kJ/mol) |
| --- | --- |
| COC(=O)/C=C/[C@H](O)C(F)F | 0.0 |
| COC(=O)/C=C\[C@H](O)C(F)F | 1.9 |